Computed conformers (isolated molecules, atoms numbered as in the SMILES, hydrogens last, ±0.4 kJ/mol)

**CC(=O)c1cc(Cl)c(F)cc1[C@](C)(CF)C(F)F**

conformer: shape | energy above the lowest (kJ/mol)
1: C1-C2-C4-C5 45°; C10-C11-C12-C13 -22°; C11-C12-C14-F15 32°; C11-C12-C16-F17 178° | 0.00
2: C1-C2-C4-C5 61°; C10-C11-C12-C13 -139°; C11-C12-C14-F15 -63°; C11-C12-C16-F17 180° | 4.86
3: C1-C2-C4-C5 58°; C10-C11-C12-C13 -2°; C11-C12-C14-F15 -61°; C11-C12-C16-F17 -64° | 5.13
4: C1-C2-C4-C5 -65°; C10-C11-C12-C13 -103°; C11-C12-C14-F15 -53°; C11-C12-C16-F17 171° | 5.91
5: C1-C2-C4-C5 -61°; C10-C11-C12-C13 1°; C11-C12-C14-F15 179°; C11-C12-C16-F17 -55° | 6.41

**CC(=O)c1cc(Cl)c(NC#N)nc1C(N)=O**

1: C1-C2-C4-C5 116°; C6-C8-N9-C10 -180°; N12-C13-C14-N15 -9°; C13-C14-N15-H22 175° | 0.00
2: C1-C2-C4-C5 -115°; C6-C8-N9-C10 44°; N12-C13-C14-N15 9°; C13-C14-N15-H22 -6° | 18.69
3: C1-C2-C4-C5 -108°; C6-C8-N9-C10 -42°; N12-C13-C14-N15 7°; C13-C14-N15-H22 -7° | 19.61

**CC(=O)c1cc(Cl)cc(C[C@H](C#N)C[C@@H]2CCCCS2)c1**

1: C1-C2-C4-C5 -2°; C8-C9-C10-C11 92°; C9-C10-C11-C12 -63°; C10-C11-C14-C15 -177°; C11-C14-C15-C16 -171°; C14 on C15 axial | 0.00
2: C1-C2-C4-C5 176°; C8-C9-C10-C11 -95°; C9-C10-C11-C12 -62°; C10-C11-C14-C15 -158°; C11-C14-C15-C16 -61°; C14 on C15 axial | 5.97
3: C1-C2-C4-C5 -7°; C8-C9-C10-C11 88°; C9-C10-C11-C12 62°; C10-C11-C14-C15 -63°; C11-C14-C15-C16 -66°; C14 on C15 equatorial | 6.53
4: C1-C2-C4-C5 5°; C8-C9-C10-C11 -75°; C9-C10-C11-C12 -59°; C10-C11-C14-C15 -59°; C11-C14-C15-C16 -57°; C14 on C15 equatorial | 7.22
5: C1-C2-C4-C5 -180°; C8-C9-C10-C11 -105°; C9-C10-C11-C12 -169°; C10-C11-C14-C15 -171°; C11-C14-C15-C16 -84°; C14 on C15 equatorial | 8.97

**CC(=O)c1cc(Cl)ccc1N(C)c1ccnc(Br)n1**

1: C1-C2-C4-C5 -44°; C9-C10-N11-C12 -74°; C10-N11-C13-C14 170° | 0.00
2: C1-C2-C4-C5 143°; C9-C10-N11-C12 -63°; C10-N11-C13-C14 -1° | 4.33
3: C1-C2-C4-C5 -147°; C9-C10-N11-C12 -100°; C10-N11-C13-C14 13° | 5.30
4: C1-C2-C4-C5 -142°; C9-C10-N11-C12 -103°; C10-N11-C13-C14 -171° | 11.21

**CC(=O)c1cc(Cl)ccc1NC(=O)N[C@H]1CS[C@H](C(C)=O)N1**

1: C1-C2-C4-C5 0°; C9-C10-N11-C12 3°; C10-N11-C12-O13 1°; N11-C12-N14-C15 171°; C12-N14-C15-C16 74°; hydrogen bond N11-H···O3 1.77 Å; hydrogen bond N22-H···O21 2.09 Å | 0.00
2: C1-C2-C4-C5 0°; C9-C10-N11-C12 5°; C10-N11-C12-O13 0°; N11-C12-N14-C15 171°; C12-N14-C15-C16 74°; hydrogen bond N11-H···O3 1.77 Å; hydrogen bond N22-H···O21 2.09 Å | 0.07
3: C1-C2-C4-C5 -2°; C9-C10-N11-C12 6°; C10-N11-C12-O13 2°; N11-C12-N14-C15 -13°; C12-N14-C15-C16 178°; hydrogen bond N11-H···O3 1.77 Å; hydrogen bond N22-H···O21 2.13 Å | 1.54
4: C1-C2-C4-C5 0°; C9-C10-N11-C12 -1°; C10-N11-C12-O13 -3°; N11-C12-N14-C15 -170°; C12-N14-C15-C16 88°; hydrogen bond N11-H···O3 1.76 Å | 13.20
5: C1-C2-C4-C5 -2°; C9-C10-N11-C12 5°; C10-N11-C12-O13 1°; N11-C12-N14-C15 171°; C12-N14-C15-C16 75°; hydrogen bond N11-H···O3 1.77 Å | 17.70

**CC(=O)c1cc(Cl)ccc1NC(=O)N[C@H]1CS[C@@H](C(C)=O)N1**

1: C1-C2-C4-C5 1°; C9-C10-N11-C12 -2°; C10-N11-C12-O13 -2°; N11-C12-N14-C15 176°; C12-N14-C15-C16 75°; hydrogen bond N11-H···O3 1.77 Å; hydrogen bond N14-H···O21 2.03 Å | 0.00
2: C1-C2-C4-C5 1°; C9-C10-N11-C12 -1°; C10-N11-C12-O13 1°; N11-C12-N14-C15 168°; C12-N14-C15-C16 70°; hydrogen bond N11-H···O3 1.77 Å; hydrogen bond N22-H···O21 2.12 Å | 4.70
3: C1-C2-C4-C5 -1°; C9-C10-N11-C12 6°; C10-N11-C12-O13 1°; N11-C12-N14-C15 171°; C12-N14-C15-C16 150°; hydrogen bond N11-H···O3 1.76 Å; hydrogen bond N22-H···O21 2.14 Å | 7.67
4: C1-C2-C4-C5 2°; C9-C10-N11-C12 -5°; C10-N11-C12-O13 4°; N11-C12-N14-C15 171°; C12-N14-C15-C16 175°; hydrogen bond N11-H···O3 1.77 Å | 12.12